# Electron affinities of radicals, calculated (gas phase, 298.15 K, ±0.02 eV)

radical	anion	electron affinity (eV)
O=C[CH]C(=O)C=CCF	O=C[CH-]C(=O)C=CCF	3.149
CC(C)(C)C=CC([O])=O	CC(C)(C)C=CC(=O)[O-]	3.368
[O]C(=O)C=CBr	O=C([O-])C=CBr	3.826
[O]C(=O)C=CC(=O)O	O=C([O-])C=CC(=O)O	4.580